# Vibrations (calculated, isolated molecules, harmonic)

## CC(=O)Oc1cccc(Cc2ccccc2)n1, C14H13NO2

Frequencies (harmonic, cm-1): 24, 30, 41, 63, 63, 97, 107, 180, 227, 255, 283, 331, 345, 411, 450, 460, 472, 540, 549, 578, 594, 628, 652, 706, 718, 737, 751, 772, 818, 849, 864, 896, 913, 927, 950, 989, 992, 1003, 1011, 1013, 1018, 1041, 1050, 1070, 1096, 1106, 1161, 1172, 1184, 1203, 1221, 1237, 1256, 1289, 1298, 1315, 1346, 1374, 1409, 1465, 1479, 1481, 1487, 1488, 1496, 1533, 1620, 1632, 1649, 1654, 1828, 3054, 3067, 3106, 3143, 3167, 3178, 3184, 3185, 3192, 3195, 3206, 3207, 3224
Zero-point energy: 628 kJ/mol
Entropy at 298.15 K (vibrations below 60 cm^-1 counted as 60): 518.3 J/(mol K)
Rotational constants (GHz): 0.794, 0.298, 0.240

## CC(=O)c1cccc(CN)n1, C8H10N2O

Frequencies (harmonic, cm-1): 34, 52, 127, 138, 152, 181, 251, 312, 361, 386, 424, 481, 495, 579, 607, 664, 706, 756, 816, 875, 903, 940, 955, 970, 1012, 1018, 1045, 1097, 1122, 1132, 1164, 1178, 1253, 1285, 1329, 1380, 1399, 1400, 1459, 1467, 1474, 1487, 1493, 1620, 1635, 1671, 1756, 3051, 3058, 3101, 3130, 3171, 3188, 3203, 3226, 3494, 3577
Zero-point energy: 450 kJ/mol
Entropy at 298.15 K (vibrations below 60 cm^-1 counted as 60): 426.1 J/(mol K)
Rotational constants (GHz): 1.734, 0.836, 0.581